Enthalpies of isomers (calculated, isolated molecules, 298.15 K)

**C6H6FN (±1.5 kJ/mol)**

| isomer | relative enthalpy (kJ/mol) |
| --- | --- |
| Nc1ccccc1F | 0.0 |
| N#C/C=C/C=C/CF | 137.3 |
| C#CCC[C@H](F)C#N | 220.0 |

**C13H19ClO2 (±1.1 kJ/mol)**

| isomer | relative enthalpy (kJ/mol) |
| --- | --- |
| CC(C)(C)[C@H](O)[C@@H](O)Cc1ccc(Cl)cc1 | 0.0 |
| CC(C)(C)[C@H](O)[C@H](O)Cc1ccc(Cl)cc1 | 5.0 |

**C7H12O2 (±0.8 kJ/mol)**

| isomer | relative enthalpy (kJ/mol) |
| --- | --- |
| CC(=O)/C=C(\O)C(C)C | 0.0 |
| CC(=O)/C=C(/O)C(C)C | 46.1 |

**C8H14O2 (±1.9 kJ/mol)**

| isomer | relative enthalpy (kJ/mol) |
| --- | --- |
| CCC/C=C/COC(C)=O | 0.0 |
| C=CCC[C@H](CO)C(C)=O | 49.6 |
| C1COC[C@H]2CCO[C@H]2C1 | 49.7 |

**C7H9NO3 (±2 kJ/mol)**

| isomer | relative enthalpy (kJ/mol) |
| --- | --- |
| CC(=O)Nc1ccc(CO)o1 | 0.0 |
| COC(=O)c1ccc(CN)o1 | 18.7 |
| CC(=O)Oc1ccc(CN)o1 | 22.1 |
| CC(C)c1ccc([N+](=O)[O-])o1 | 283.9 |

**C11H12FNO2 (±3 kJ/mol)**

| isomer | relative enthalpy (kJ/mol) |
| --- | --- |
| CC(=O)N/C=C(\O)Cc1ccc(F)cc1 | 0.0 |
| N#Cc1ccc(C[C@H](O)[C@@H](O)CF)cc1 | 45.5 |

**C10H8F3NO2 (±1.1 kJ/mol)**

| isomer | relative enthalpy (kJ/mol) |
| --- | --- |
| C/C(=C\C(F)(F)F)c1ccc([N+](=O)[O-])cc1 | 0.0 |
| C/C(=C/C(F)(F)F)c1ccc([N+](=O)[O-])cc1 | 4.0 |

**C5H9Br (±0.7 kJ/mol)**

| isomer | relative enthalpy (kJ/mol) |
| --- | --- |
| CC/C(C)=C\Br | 0.0 |
| CC/C(C)=C/Br | 0.7 |